Bond strengths (calculated, gas phase, 298.15 K, ±2 kJ/mol)

OCc1ncccc1C1CC1:

bond: radicals formed | bond dissociation enthalpy (kJ/mol)
C-H: OCc1nc[c]cc1C1CC1 + hydrogen atom, [H] | 475.9
C-C: OCc1[c]cccn1 + [CH]1CC1 | 473.9
C-H: OCc1ncc[c]c1C1CC1 + hydrogen atom, [H] | 468.4
C-H: OCc1ncccc1C1[CH]C1 + hydrogen atom, [H] | 454.7
C-H: OCc1n[c]ccc1C1CC1 + hydrogen atom, [H] | 454.5
O-H: [O]Cc1ncccc1C1CC1 + hydrogen atom, [H] | 453.1
C-H: OCc1ncccc1[C]1CC1 + hydrogen atom, [H] | 406.1
C-C: [CH2]O + [c]1ncccc1C1CC1 | 403.8
C-O: hydroxyl radical, [OH] + [CH2]c1ncccc1C1CC1 | 356.9
C-H: O[CH]c1ncccc1C1CC1 + hydrogen atom, [H] | 333.0

c1cc2c(ccc3oncc32)cn1:

C-H: [c]1noc2ccc3cnccc3c12 + hydrogen atom, [H] | 488.6
C-H: [c]1cc2cnccc2c2cnoc12 + hydrogen atom, [H] | 484.2
C-H: [c]1cc2oncc2c2ccncc12 + hydrogen atom, [H] | 476.1
C-H: [c]1cncc2ccc3oncc3c12 + hydrogen atom, [H] | 475.1
C-H: [c]1cc2c(ccc3oncc32)cn1 + hydrogen atom, [H] | 455.0
C-H: [c]1nccc2c1ccc1oncc12 + hydrogen atom, [H] | 444.9

C=CCc1ccncn1:

C-H: C=CCc1[c]cncn1 + hydrogen atom, [H] | 477.5
C-H: [CH]=CCc1ccncn1 + hydrogen atom, [H] | 465.6
C-H: C=CCc1ccn[c]n1 + hydrogen atom, [H] | 453.6
C-H: C=[C]Cc1ccncn1 + hydrogen atom, [H] | 451.9
C-H: C=CCc1c[c]ncn1 + hydrogen atom, [H] | 447.4
C-C: vinyl radical, [CH]=C + [CH2]c1ccncn1 | 377.6
C-C: allyl radical, [CH2]C=C + [c]1ccncn1 | 353.8
C-H: C=C[CH]c1ccncn1 + hydrogen atom, [H] | 326.7

Nc1ccc(C(=O)CCC=O)cc1:

C-H: Nc1[c]cc(C(=O)CCC=O)cc1 + hydrogen atom, [H] | 474.5
C-H: Nc1c[c]c(C(=O)CCC=O)cc1 + hydrogen atom, [H] | 466.9
C-N: amino radical, [NH2] + O=CCCC(=O)c1cc[c]cc1 | 443.2
C-C: Nc1cc[c]cc1 + O=[C]CCC=O | 426.1
C-H: Nc1ccc(C(=O)[CH]CC=O)cc1 + hydrogen atom, [H] | 390.3
N-H: [NH]c1ccc(C(=O)CCC=O)cc1 + hydrogen atom, [H] | 385.6
C-H: Nc1ccc(C(=O)C[CH]C=O)cc1 + hydrogen atom, [H] | 382.6
C-H: Nc1ccc(C(=O)CC[C]=O)cc1 + hydrogen atom, [H] | 376.2
C-C: [CH2]CC(=O)c1ccc(N)cc1 + formyl radical, [CH]=O | 355.3
C-C: Nc1ccc([C]=O)cc1 + [CH2]CC=O | 354.4
C-C: [CH2]C(=O)c1ccc(N)cc1 + [CH2]C=O | 330.7

CSC1CC(NC(C)=O)OC1=O:

N-H: CSC1CC([N]C(C)=O)OC1=O + hydrogen atom, [H] | 458.0
C-H: CSC1[CH]C(NC(C)=O)OC1=O + hydrogen atom, [H] | 417.3
C-H: [CH2]C(=O)NC1CC(SC)C(=O)O1 + hydrogen atom, [H] | 412.1
C-N: CSC1C[CH]OC1=O + CC([NH])=O | 411.8
C-H: CSC1C[C](NC(C)=O)OC1=O + hydrogen atom, [H] | 407.7
C-N: CSC1CC([NH])OC1=O + acetyl radical, C[C]=O | 403.6
C-H: [CH2]SC1CC(NC(C)=O)OC1=O + hydrogen atom, [H] | 400.2
C-C: CSC1CC(N[C]=O)OC1=O + methyl radical, [CH3] | 374.5
C-H: CS[C]1CC(NC(C)=O)OC1=O + hydrogen atom, [H] | 359.4
C-S: methyl radical, [CH3] + CC(=O)NC1CC([S])C(=O)O1 | 321.4
C-S: C[S] + CC(=O)NC1C[CH]C(=O)O1 | 288.0

O=C(CC(F)(F)F)Nc1cccc(C(=O)O)c1:

C-F: O=C(C[C](F)F)Nc1cccc(C(=O)O)c1 + fluorine atom, [F] | 528.5
C-H: O=C(CC(F)(F)F)Nc1cc[c]c(C(=O)O)c1 + hydrogen atom, [H] | 480.0
C-H: O=C(CC(F)(F)F)Nc1[c]c(C(=O)O)ccc1 + hydrogen atom, [H] | 479.8
C-H: O=C(CC(F)(F)F)Nc1[c]ccc(C(=O)O)c1 + hydrogen atom, [H] | 474.7
C-H: O=C(CC(F)(F)F)Nc1c[c]cc(C(=O)O)c1 + hydrogen atom, [H] | 473.4
C-N: [NH]C(=O)CC(F)(F)F + O=C(O)c1c[c]ccc1 | 467.7
C-O: O=[C]c1cccc(NC(=O)CC(F)(F)F)c1 + hydroxyl radical, [OH] | 460.0
O-H: [O]C(=O)c1cccc(NC(=O)CC(F)(F)F)c1 + hydrogen atom, [H] | 459.9
C-C: O=C(CC(F)(F)F)Nc1c[c]ccc1 + O=[C]O | 447.3
C-H: O=C([CH]C(F)(F)F)Nc1cccc(C(=O)O)c1 + hydrogen atom, [H] | 417.9
N-H: O=C(CC(F)(F)F)[N]c1cccc(C(=O)O)c1 + hydrogen atom, [H] | 412.4
C-C: [CH2]C(=O)Nc1cccc(C(=O)O)c1 + F[C](F)F | 393.2
C-C: O=[C]Nc1cccc(C(=O)O)c1 + [CH2]C(F)(F)F | 366.3
C-N: O=[C]CC(F)(F)F + [NH]c1cccc(C(=O)O)c1 | 357.5